Electron affinities of radicals (computed, gas phase, 298.15 K, ±0.5 kcal/mol)

radical: anion | electron affinity (kcal/mol)
[O]N1CCOC(F)C1: [O-]N1CCOC(F)C1 | 21.7
[O]N1CCOC(S)C1: [O-]N1CCOC(S)C1 | 25.1
ON1CCOC([S])C1: ON1CCOC([S-])C1 | 61.1
[O]N1CCOCC1: [O-]N1CCOCC1 | 17.4
[S]C1CN(Cc2ccccc2)CCO1: [S-]C1CN(Cc2ccccc2)CCO1 | 53.7
[S]C1CN(Cl)CCO1: [S-]C1CN(Cl)CCO1 | 56.0
[S]C1CN(S)CCO1: [S-]C1CN(S)CCO1 | 58.0
[S]N1CCOC(S)C1: [S-]N1CCOC(S)C1 | 37.9